## Bonds broken and formed (calculated, isolated molecules, 298.15 K, bond dissociation enthalpies in kJ/mol, ±2 kJ/mol)

c1cnc2c(n1)CCO2 + ClCl → Cl + Clc1cnc2c(n1)OCC2; broken H-C in c1cnc2c(n1)CCO2 455, Cl-Cl in ClCl 242; formed H-Cl in Cl 431, C-Cl in Clc1cnc2c(n1)OCC2 390; ΔH 697 - 821 = -124 kJ/mol

c1cnc2nocc2n1 + CCl → C + Clc1cnc2nocc2n1; broken H-C in c1cnc2nocc2n1 449, C-Cl in CCl 350; formed H-C in C 438, C-Cl in Clc1cnc2nocc2n1 385; ΔH 799 - 823 = -24 kJ/mol